Conformers (calculated, isolated molecules, atoms numbered as in the SMILES, hydrogens last, ±0.1 kcal/mol)

C1C[C@@H]2N[C@@H](OCn3nnc4c3CCS4)O[C@H]2C1

conformer: shape | relative energy (kcal/mol)
1: N4-C5-O6-C7 161°; C5-O6-C7-N8 -88°; O6-C7-N8-N9 -68° | 0.00
2: N4-C5-O6-C7 172°; C5-O6-C7-N8 62°; O6-C7-N8-N9 83° | 0.50
3: N4-C5-O6-C7 -158°; C5-O6-C7-N8 -64°; O6-C7-N8-N9 117° | 0.54
4: N4-C5-O6-C7 -178°; C5-O6-C7-N8 76°; O6-C7-N8-N9 -112° | 0.57

C1C[C@@H]2N[C@H](OCn3nnc4c3CCS4)O[C@@H]2C1

1: N4-C5-O6-C7 175°; C5-O6-C7-N8 89°; O6-C7-N8-N9 80° | 0.00
2: N4-C5-O6-C7 -66°; C5-O6-C7-N8 91°; O6-C7-N8-N9 -111°; hydrogen bond N4-H···N9 2.24 Å | 1.09
3: N4-C5-O6-C7 -67°; C5-O6-C7-N8 88°; O6-C7-N8-N9 -115°; hydrogen bond N4-H···N9 2.28 Å | 1.13
4: N4-C5-O6-C7 -66°; C5-O6-C7-N8 87°; O6-C7-N8-N9 -116°; hydrogen bond N4-H···N9 2.29 Å | 1.17
5: N4-C5-O6-C7 170°; C5-O6-C7-N8 -73°; O6-C7-N8-N9 111° | 2.19

OB(O)CO[C@@H]1Cc2cnccc2O1

1: H15-O1-B2-O3 -180°; O1-B2-O3-H16 1°; O1-B2-C4-O5 5°; B2-C4-O5-C6 -176°; C4-O5-C6-C7 -177°; hydrogen bond O1-H···O5 2.19 Å | 0.00
2: H15-O1-B2-O3 -177°; O1-B2-O3-H16 2°; O1-B2-C4-O5 11°; B2-C4-O5-C6 87°; C4-O5-C6-C7 -176°; hydrogen bond O1-H···O5 2.27 Å | 2.48
3: H15-O1-B2-O3 180°; O1-B2-O3-H16 -179°; O1-B2-C4-O5 -180°; B2-C4-O5-C6 -180°; C4-O5-C6-C7 -179°; hydrogen bond O3-H···O5 2.18 Å | 2.63
4: H15-O1-B2-O3 -180°; O1-B2-O3-H16 1°; O1-B2-C4-O5 3°; B2-C4-O5-C6 -175°; C4-O5-C6-C7 -82°; hydrogen bond O1-H···O5 2.16 Å | 2.93

C[S@@](=O)C[C@@H](C(=O)O)[C@@H]1CO1

1: C1-S2-C4-C5 -165°; S2-C4-C5-C6 97°; C4-C5-C6-O7 123°; C5-C6-O8-H18 -1°; C4-C5-C9-C10 133°; hydrogen bond O8-H···O3 1.68 Å | 0.00
2: C1-S2-C4-C5 169°; S2-C4-C5-C6 -74°; C4-C5-C6-O7 -14°; C5-C6-O8-H18 -11°; C4-C5-C9-C10 -99°; hydrogen bond O8-H···O11 1.76 Å | 1.83
3: C1-S2-C4-C5 -74°; S2-C4-C5-C6 140°; C4-C5-C6-O7 -19°; C5-C6-O8-H18 -10°; C4-C5-C9-C10 -94°; hydrogen bond O8-H···O11 1.74 Å | 2.29
4: C1-S2-C4-C5 -97°; S2-C4-C5-C6 -67°; C4-C5-C6-O7 -32°; C5-C6-O8-H18 180°; C4-C5-C9-C10 129° | 2.39
5: C1-S2-C4-C5 -167°; S2-C4-C5-C6 77°; C4-C5-C6-O7 48°; C5-C6-O8-H18 180°; C4-C5-C9-C10 141° | 2.41

C[S@@](=O)C[C@H](C(=O)O)[C@@H]1CO1

1: C1-S2-C4-C5 -72°; S2-C4-C5-C6 -97°; C4-C5-C6-O7 -116°; C5-C6-O8-H18 1°; C4-C5-C9-C10 30°; hydrogen bond O8-H···O3 1.71 Å | 0.00
2: C1-S2-C4-C5 -179°; S2-C4-C5-C6 -163°; C4-C5-C6-O7 9°; C5-C6-O8-H18 6°; C4-C5-C9-C10 -105°; hydrogen bond O8-H···O11 1.85 Å | 2.41
3: C1-S2-C4-C5 -72°; S2-C4-C5-C6 -96°; C4-C5-C6-O7 -111°; C5-C6-O8-H18 -2°; C4-C5-C9-C10 -84°; hydrogen bond O8-H···O3 1.72 Å | 2.88
4: C1-S2-C4-C5 -178°; S2-C4-C5-C6 -73°; C4-C5-C6-O7 -41°; C5-C6-O8-H18 177°; C4-C5-C9-C10 -94° | 3.34
5: C1-S2-C4-C5 -175°; S2-C4-C5-C6 -84°; C4-C5-C6-O7 2°; C5-C6-O8-H18 7°; C4-C5-C9-C10 -102°; hydrogen bond O8-H···O11 1.94 Å | 3.36

C[S@@](=O)C[C@H](C(=O)O)[C@H]1CO1

1: C1-S2-C4-C5 -73°; S2-C4-C5-C6 -97°; C4-C5-C6-O7 -115°; C5-C6-O8-H18 1°; C4-C5-C9-C10 -137°; hydrogen bond O8-H···O3 1.72 Å | 0.00
2: C1-S2-C4-C5 -167°; S2-C4-C5-C6 90°; C4-C5-C6-O7 133°; C5-C6-O8-H18 -1°; C4-C5-C9-C10 -136°; hydrogen bond O8-H···O3 1.66 Å | 2.70
3: C1-S2-C4-C5 -176°; S2-C4-C5-C6 -153°; C4-C5-C6-O7 14°; C5-C6-O8-H18 12°; C4-C5-C9-C10 97°; hydrogen bond O8-H···O11 1.76 Å | 2.98
4: C1-S2-C4-C5 -80°; S2-C4-C5-C6 -76°; C4-C5-C6-O7 -37°; C5-C6-O8-H18 179°; C4-C5-C9-C10 -144° | 3.05
5: C1-S2-C4-C5 -117°; S2-C4-C5-C6 62°; C4-C5-C6-O7 33°; C5-C6-O8-H18 -179°; C4-C5-C9-C10 -135° | 3.51